# Deprotonation enthalpies of CC(=O)Oc1cc(C2CC2)[nH]n1 (calculated, gas phase, 298.15 K, ±0.5 kcal/mol)

ion formed: atom, deprotonation enthalpy (kcal/mol)
CC(=O)Oc1cc(C2CC2)[n-]n1: N, 342.8
[CH2-]C(=O)Oc1cc(C2CC2)[nH]n1: C, 365.3